# Bond dissociation enthalpy by substituent, calculated (gas phase, 298.15 K, ±1.9 kJ/mol)

| substituent | molecule | product | bond dissociation enthalpy (kJ/mol) |
| --- | --- | --- | --- |
| H | CC(C)(C)C(C)(N)O | [CH2]C(N)(O)C(C)(C)C + [H] | 425 |
| dihydroxyboryl | CC(C)(C)C(N)(O)CB(O)O | CC(C)(C)C(N)(O)[CH]B(O)O + [H] | 402 |
| 4-pyridyl | CC(C)(C)C(N)(O)Cc1ccncc1 | CC(C)(C)C(N)(O)[CH]c1ccncc1 + [H] | 382 |
| dimethylamino | CN(C)CC(N)(O)C(C)(C)C | CN(C)[CH]C(N)(O)C(C)(C)C + [H] | 399 |
| benzyl | CC(C)(C)C(N)(O)CCc1ccccc1 | CC(C)(C)C(N)(O)[CH]Cc1ccccc1 + [H] | 409 |
| fluoromethyl | CC(C)(C)C(N)(O)CCF | CC(C)(C)C(N)(O)[CH]CF + [H] | 418 |